# Conformers of C=Cc1ccc2cccc(C)c2c1, computed (gas phase, atoms numbered as in the SMILES, hydrogens last, ±0.4 kJ/mol)

conformer: shape, energy above the lowest (kJ/mol)
1: C1-C2-C3-C4 0°, 0.00
2: C1-C2-C3-C4 -160°, 3.42